**Conformers, calculated (isolated molecules, atoms numbered as in the SMILES, hydrogens last, ±0.4 kJ/mol)**

**COC(Cc1ccco1)(OC)OC(C)=O**

conformer: shape | ΔE (kJ/mol)
1: C1-O2-C3-C4 56°; O2-C3-C4-C5 161°; C3-C4-C5-C6 -100°; O2-C3-O10-C11 -58°; O2-C3-O12-C13 -68° | 0.0
2: C1-O2-C3-C4 -60°; O2-C3-C4-C5 -53°; C3-C4-C5-C6 -87°; O2-C3-O10-C11 -48°; O2-C3-O12-C13 175° | 3.1
3: C1-O2-C3-C4 175°; O2-C3-C4-C5 171°; C3-C4-C5-C6 -90°; O2-C3-O10-C11 -154°; O2-C3-O12-C13 -67° | 5.1
4: C1-O2-C3-C4 -69°; O2-C3-C4-C5 -175°; C3-C4-C5-C6 103°; O2-C3-O10-C11 -54°; O2-C3-O12-C13 -88° | 9.8
5: C1-O2-C3-C4 -61°; O2-C3-C4-C5 -54°; C3-C4-C5-C6 -90°; O2-C3-O10-C11 -48°; O2-C3-O12-C13 -87° | 11.0

**COC(Cc1ccco1)(OC)c1ccc(N)cc1**

1: C1-O2-C3-C4 179°; O2-C3-C4-C5 -177°; C3-C4-C5-C6 -81°; O2-C3-O10-C11 58°; O2-C3-C12-C13 -44° | 0.0
2: C1-O2-C3-C4 56°; O2-C3-C4-C5 61°; C3-C4-C5-C6 99°; O2-C3-O10-C11 -55°; O2-C3-C12-C13 -22° | 0.5
3: C1-O2-C3-C4 58°; O2-C3-C4-C5 170°; C3-C4-C5-C6 -104°; O2-C3-O10-C11 -58°; O2-C3-C12-C13 162° | 7.3
4: C1-O2-C3-C4 63°; O2-C3-C4-C5 -68°; C3-C4-C5-C6 -63°; O2-C3-O10-C11 -56°; O2-C3-C12-C13 -18° | 10.0

**COC(Cc1ccco1)OC**

1: C1-O2-C3-C4 58°; O2-C3-C4-C5 54°; C3-C4-C5-C6 -120°; O2-C3-O10-C11 -63° | 0.0
2: C1-O2-C3-C4 -171°; O2-C3-C4-C5 180°; C3-C4-C5-C6 -92°; O2-C3-O10-C11 61° | 0.8
3: C1-O2-C3-C4 170°; O2-C3-C4-C5 -72°; C3-C4-C5-C6 107°; O2-C3-O10-C11 -62° | 1.2
4: C1-O2-C3-C4 -54°; O2-C3-C4-C5 -53°; C3-C4-C5-C6 -42°; O2-C3-O10-C11 63° | 4.9
5: C1-O2-C3-C4 -170°; O2-C3-C4-C5 72°; C3-C4-C5-C6 -100°; O2-C3-O10-C11 -155° | 5.3

**COC(Cc1cccs1)(OC)P(C)C**

1: C1-O2-C3-C4 173°; O2-C3-C4-C5 -71°; C3-C4-C5-C6 -127°; O2-C3-O10-C11 -59°; O2-C3-P12-C13 -92° | 0.0
2: C1-O2-C3-C4 -61°; O2-C3-C4-C5 -59°; C3-C4-C5-C6 -125°; O2-C3-O10-C11 55°; O2-C3-P12-C13 162° | 0.9
3: C1-O2-C3-C4 -57°; O2-C3-C4-C5 -175°; C3-C4-C5-C6 123°; O2-C3-O10-C11 59°; O2-C3-P12-C13 -176° | 2.8
4: C1-O2-C3-C4 -56°; O2-C3-C4-C5 -171°; C3-C4-C5-C6 -58°; O2-C3-O10-C11 66°; O2-C3-P12-C13 65° | 3.6
5: C1-O2-C3-C4 56°; O2-C3-C4-C5 179°; C3-C4-C5-C6 109°; O2-C3-O10-C11 -56°; O2-C3-P12-C13 -51° | 5.8

**COC(Cc1cccs1)OC**

1: C1-O2-C3-C4 -168°; O2-C3-C4-C5 74°; C3-C4-C5-C6 -81°; O2-C3-O10-C11 61° | 0.0
2: C1-O2-C3-C4 -175°; O2-C3-C4-C5 179°; C3-C4-C5-C6 93°; O2-C3-O10-C11 -132° | 1.1
3: C1-O2-C3-C4 -176°; O2-C3-C4-C5 178°; C3-C4-C5-C6 -90°; O2-C3-O10-C11 -130° | 1.6
4: C1-O2-C3-C4 -169°; O2-C3-C4-C5 72°; C3-C4-C5-C6 -79°; O2-C3-O10-C11 -155° | 3.9
5: C1-O2-C3-C4 -170°; O2-C3-C4-C5 -58°; C3-C4-C5-C6 58°; O2-C3-O10-C11 55° | 6.4

**COC(Cc1ccncc1)(NC(C)=O)OC**

1: C1-O2-C3-C4 -173°; O2-C3-C4-C5 172°; C3-C4-C5-C6 -105°; O2-C3-N11-C12 -67°; C3-N11-C12-C13 -172° | 0.0
2: C1-O2-C3-C4 169°; O2-C3-C4-C5 71°; C3-C4-C5-C6 -75°; O2-C3-N11-C12 -171°; C3-N11-C12-C13 173° | 10.9
3: C1-O2-C3-C4 -171°; O2-C3-C4-C5 -54°; C3-C4-C5-C6 -115°; O2-C3-N11-C12 -57°; C3-N11-C12-C13 178° | 11.6
4: C1-O2-C3-C4 -74°; O2-C3-C4-C5 -178°; C3-C4-C5-C6 -107°; O2-C3-N11-C12 -86°; C3-N11-C12-C13 -176° | 12.8
5: C1-O2-C3-C4 -64°; O2-C3-C4-C5 -55°; C3-C4-C5-C6 -75°; O2-C3-N11-C12 -177°; C3-N11-C12-C13 6° | 13.6